Conformers, calculated (isolated molecules, atoms numbered as in the SMILES, hydrogens last, ±0.004 eV):

**C=C[C@]12CCS[C@@]1(Cl)C[C@H](S)CS2**

conformer	shape	energy above the lowest (eV)
1	C1-C2-C3-C4 -112°; C9-C10-S11-H24 -60°; C2 on C3 axial; C4 on C3 equatorial; S6 on C7 axial; Cl8 on C7 equatorial; S11 on C10 equatorial	0.000
2	C1-C2-C3-C4 -11°; C9-C10-S11-H24 -60°; C2 on C3 axial; C4 on C3 equatorial; S6 on C7 axial; Cl8 on C7 equatorial; S11 on C10 equatorial	0.029
3	C1-C2-C3-C4 -10°; C9-C10-S11-H24 173°; C2 on C3 axial; C4 on C3 equatorial; S6 on C7 axial; Cl8 on C7 equatorial; S11 on C10 equatorial	0.048
4	C1-C2-C3-C4 136°; C9-C10-S11-H24 -61°; C2 on C3 axial; C4 on C3 equatorial; S6 on C7 axial; Cl8 on C7 equatorial; S11 on C10 equatorial	0.081
5	C1-C2-C3-C4 136°; C9-C10-S11-H24 64°; C2 on C3 axial; C4 on C3 equatorial; S6 on C7 axial; Cl8 on C7 equatorial; S11 on C10 equatorial	0.117

**C1CS[C@H]2S[C@H]3CCC[C@H]3C[C@@H]2C1**

conformer	shape	energy above the lowest (eV)
1	S5 on C4 equatorial; C11 on C12 equatorial; S3 on C4 equatorial; C7 on C6 equatorial; C9 on C10 axial; C13 on C12 equatorial	0.000
2	differs in other angles	0.158
3	differs in other angles	0.186
4	differs in other angles	0.210
5	differs in other angles	0.325

**C1CS[C@H]2S[C@@H]3CCC[C@H]3C[C@@H]2C1**

conformer	shape	energy above the lowest (eV)
1	differs in other angles	0.000
2	differs in other angles	0.113
3	differs in other angles	0.193

**Nc1ccc(-c2cccc(C[C@H]3CO3)c2)cc1**

conformer	shape	energy above the lowest (eV)
1	H18-N1-C2-C3 28°; C4-C5-C6-C7 -37°; C9-C10-C11-C12 -112°; C10-C11-C12-C13 -146°	0.000
2	H18-N1-C2-C3 -156°; C4-C5-C6-C7 -38°; C9-C10-C11-C12 90°; C10-C11-C12-C13 95°	0.011
3	H18-N1-C2-C3 26°; C4-C5-C6-C7 -143°; C9-C10-C11-C12 -88°; C10-C11-C12-C13 94°	0.013
4	H18-N1-C2-C3 26°; C4-C5-C6-C7 -142°; C9-C10-C11-C12 -77°; C10-C11-C12-C13 96°	0.014
5	H18-N1-C2-C3 27°; C4-C5-C6-C7 38°; C9-C10-C11-C12 -107°; C10-C11-C12-C13 -147°	0.015

**C[C@]12CSC[C@H](N)[C@H]1[C@H]1CCCCC[C@H]1C2**

conformer	shape	energy above the lowest (eV)
1	C5-C6-N7-H25 -63°	0.000
2	C5-C6-N7-H25 59°	0.062
3	C5-C6-N7-H25 -64°	0.102
4	C5-C6-N7-H25 -176°	0.183
5	C5-C6-N7-H25 43°	0.251

**C[C@]12CSC[C@H](N)[C@H]1[C@@H]1CCCCC[C@H]1C2**

conformer	shape	energy above the lowest (eV)
1	C5-C6-N7-H25 67°; C1 on C2 axial; C16 on C2 equatorial; N7 on C6 axial; C9 on C8 axial	0.000
2	C5-C6-N7-H25 -58°	0.032
3	C5-C6-N7-H25 -61°	0.040
4	C5-C6-N7-H25 174°	0.060
5	C5-C6-N7-H25 -56°	0.065